# Calculated electron affinities of radicals (gas phase, 298.15 K, ±2 kJ/mol)

| radical | anion | electron affinity (kJ/mol) |
| --- | --- | --- |
| C=Cc1ccc(C([O])=O)nc1 | C=Cc1ccc(C(=O)[O-])nc1 | 347 |
| N#CC1=N[N]C=N1 | N#Cc1nc[n-]n1 | 415 |
| Cc1cccc(OS([O])(=O)=O)c1 | Cc1cccc(OS(=O)(=O)[O-])c1 | 486 |